Bond lengths and angles, computed (isolated molecules, atoms numbered as in the SMILES, hydrogens last)

CP(C)[C@H]1CSCC[C@H]2NCCC[C@H]21:

| bond | length (Å) |
| --- | --- |
| C1-P2 | 1.839 |
| P2-C3 | 1.839 |
| P2-C4 | 1.865 |
| C4-C5 | 1.534 |
| C5-S6 | 1.808 |
| S6-C7 | 1.812 |
| C7-C8 | 1.527 |
| C8-C9 | 1.541 |
| C9-N10 | 1.465 |
| N10-C11 | 1.459 |
| C11-C12 | 1.518 |
| C12-C13 | 1.524 |
| C13-C14 | 1.531 |
| C14-C4 | 1.539 |
| C14-C9 | 1.536 |

| angle | value (degrees) |
| --- | --- |
| C1-P2-C3 | 97.7 |
| C1-P2-C4 | 98.3 |
| C3-P2-C4 | 100.4 |
| P2-C4-C5 | 108.0 |
| P2-C4-C14 | 111.1 |
| C5-C4-C14 | 114.2 |
| C4-C5-S6 | 116.2 |
| C5-S6-C7 | 103.1 |
| S6-C7-C8 | 116.6 |
| C7-C8-C9 | 113.3 |
| C8-C9-N10 | 113.7 |
| C8-C9-C14 | 115.6 |
| N10-C9-C14 | 107.5 |
| C9-N10-C11 | 113.9 |

CP(C)[C@H]1CSCC[C@H]2NCCC[C@@H]21:

| bond | length (Å) |
| --- | --- |
| C1-P2 | 1.839 |
| P2-C3 | 1.836 |
| P2-C4 | 1.870 |
| C4-C5 | 1.536 |
| C5-S6 | 1.804 |
| S6-C7 | 1.810 |
| C7-C8 | 1.526 |
| C8-C9 | 1.529 |
| C9-N10 | 1.462 |
| N10-C11 | 1.457 |
| C11-C12 | 1.514 |
| C12-C13 | 1.523 |
| C13-C14 | 1.532 |
| C14-C4 | 1.546 |
| C14-C9 | 1.540 |

| angle | value (degrees) |
| --- | --- |
| C1-P2-C3 | 100.2 |
| C1-P2-C4 | 101.1 |
| C3-P2-C4 | 100.7 |
| P2-C4-C5 | 113.5 |
| P2-C4-C14 | 112.6 |
| C5-C4-C14 | 110.4 |
| C4-C5-S6 | 115.7 |
| C5-S6-C7 | 101.0 |
| S6-C7-C8 | 115.5 |
| C7-C8-C9 | 114.8 |
| C8-C9-N10 | 107.4 |
| C8-C9-C14 | 117.1 |
| N10-C9-C14 | 108.3 |
| C9-N10-C11 | 112.6 |